**Tautomers (computed, gas phase, 298.15 K, ±0.5 kcal/mol)**

tautomer A	tautomer B	ΔH (A to B) (kcal/mol)	ΔG (A to B) (kcal/mol)	B at equilibrium (%)
CC(=O)OCC=CC(=N)O	CC(=O)OCC=CC(N)=O	-11.7	-13.0	>99
C=C(O)OCC=CC(=N)O	CC(=O)OCC=CC(N)=O	-37.5	-39.3	>99
C=C(O)OCC=CC(N)=O	CC(=O)OCC=CC(N)=O	-26.2	-27.6	>99